## Electron affinities of radicals, computed (gas phase, 298.15 K, ±0.5 kcal/mol)

radical: anion | electron affinity (kcal/mol)
[CH2]S(=O)(=O)NC(=S)NC(=O)O: [CH2-]S(=O)(=O)NC(=S)NC(=O)O | 81.5
CS(=O)(=O)[N]C(=S)NC(=O)O: CS(=O)(=O)[N-]C(=S)NC(=O)O | 93.8
CS(=O)(=O)NC(=S)[N]C(=O)O: CS(=O)(=O)NC(=S)[N-]C(=O)O | 93.4
CS(=O)(=O)NC(=S)NC([O])=O: CS(=O)(=O)NC(=S)NC(=O)[O-] | 101.6
CCC[N]S(=O)(=O)c1cccc(CO)c1: CCC[N-]S(=O)(=O)c1cccc(CO)c1 | 75.6
CCCNS(=O)(=O)c1cccc(C[O])c1: CCCNS(=O)(=O)c1cccc(C[O-])c1 | 59.5